Calculated vibrations (isolated molecules, harmonic):

CSCOC(=O)/C=C/c1ccc(C)cc1, C12H14O2S:

Vibrational wavenumbers, cm⁻¹: 19, 23, 33, 50, 59, 67, 101, 144, 173, 187, 203, 230, 262, 343, 347, 360, 412, 421, 501, 523, 531, 651, 698, 707, 716, 746, 779, 782, 829, 848, 854, 885, 907, 959, 965, 979, 987, 1009, 1015, 1016, 1039, 1055, 1064, 1132, 1183, 1202, 1230, 1246, 1300, 1310, 1328, 1337, 1351, 1363, 1377, 1418, 1443, 1458, 1473, 1486, 1496, 1501, 1555, 1616, 1661, 1690, 1772, 3040, 3056, 3092, 3106, 3130, 3151, 3154, 3160, 3164, 3173, 3173, 3189, 3195, 3211
Zero-point energy: 6.348 eV
Entropy at 298.15 K (vibrations below 60 cm^-1 counted as 60): 542.5 J/(mol K)
Rotational constants (GHz): 1.922, 0.158, 0.154

CSCOC(=O)/C=C\c1ccc(C)cc1, C12H14O2S:

Vibrational wavenumbers, cm⁻¹: 13, 37, 40, 54, 64, 76, 113, 136, 173, 190, 210, 253, 276, 328, 341, 374, 411, 417, 483, 522, 588, 636, 650, 713, 728, 740, 769, 799, 828, 830, 857, 886, 900, 939, 968, 979, 987, 990, 1009, 1019, 1034, 1040, 1064, 1132, 1167, 1204, 1233, 1246, 1255, 1278, 1318, 1342, 1344, 1364, 1418, 1423, 1440, 1471, 1482, 1488, 1496, 1500, 1553, 1612, 1660, 1677, 1778, 3038, 3045, 3060, 3105, 3127, 3133, 3138, 3151, 3154, 3166, 3170, 3182, 3187, 3201
Zero-point energy: 6.336 eV
Entropy at 298.15 K (vibrations below 60 cm^-1 counted as 60): 537.0 J/(mol K)
Rotational constants (GHz): 0.667, 0.432, 0.307

NS(=O)(=O)[C@H]1CCNc2nncnc21, C6H9N5O2S:

Vibrational wavenumbers, cm⁻¹: 55, 63, 98, 154, 193, 247, 261, 300, 313, 334, 394, 434, 448, 462, 504, 533, 546, 581, 601, 639, 658, 705, 756, 778, 831, 888, 900, 912, 928, 979, 1042, 1078, 1084, 1111, 1152, 1163, 1199, 1207, 1239, 1249, 1264, 1295, 1340, 1365, 1384, 1405, 1416, 1468, 1488, 1514, 1535, 1586, 1606, 1611, 3048, 3060, 3088, 3115, 3125, 3221, 3506, 3612, 3625
Zero-point energy: 4.755 eV
Entropy at 298.15 K (vibrations below 60 cm^-1 counted as 60): 448.5 J/(mol K)
Rotational constants (GHz): 1.098, 0.581, 0.440

COP(OC)OCN(C)C, C5H14NO3P:

Vibrational wavenumbers, cm⁻¹: 27, 52, 82, 88, 110, 126, 145, 167, 215, 235, 245, 251, 283, 374, 388, 408, 454, 496, 599, 772, 785, 808, 858, 945, 1051, 1074, 1077, 1097, 1105, 1122, 1183, 1187, 1190, 1206, 1215, 1254, 1345, 1379, 1416, 1443, 1469, 1472, 1479, 1487, 1499, 1504, 1506, 1509, 1512, 1516, 1518, 1528, 2979, 2986, 3021, 3043, 3054, 3080, 3081, 3095, 3112, 3124, 3127, 3138, 3146, 3158
Zero-point energy: 5.542 eV
Entropy at 298.15 K (vibrations below 60 cm^-1 counted as 60): 481.7 J/(mol K)
Rotational constants (GHz): 1.756, 0.722, 0.615

NN[C@H]1CCC[C@@H](NCc2cccnc2)C1, C12H20N4:

Vibrational wavenumbers, cm⁻¹: 22, 26, 55, 77, 98, 128, 161, 192, 223, 240, 287, 299, 333, 362, 400, 408, 436, 448, 470, 508, 520, 576, 623, 660, 726, 771, 802, 815, 832, 849, 864, 890, 909, 946, 950, 961, 968, 972, 1000, 1007, 1046, 1057, 1060, 1071, 1088, 1110, 1128, 1132, 1152, 1170, 1181, 1205, 1211, 1221, 1247, 1255, 1268, 1279, 1293, 1303, 1312, 1332, 1348, 1361, 1373, 1381, 1384, 1390, 1411, 1416, 1461, 1485, 1491, 1494, 1498, 1509, 1513, 1518, 1520, 1622, 1643, 1682, 2894, 2980, 3000, 3011, 3018, 3024, 3030, 3040, 3067, 3080, 3084, 3090, 3154, 3174, 3191, 3208, 3419, 3492, 3519, 3570
Zero-point energy: 8.709 eV
Entropy at 298.15 K (vibrations below 60 cm^-1 counted as 60): 516.4 J/(mol K)
Rotational constants (GHz): 1.351, 0.190, 0.172

CC(C)c1coc(C(C)(C)C)n1, C10H17NO:

Vibrational wavenumbers, cm⁻¹: 25, 50, 110, 125, 173, 219, 227, 240, 264, 272, 277, 279, 330, 339, 352, 409, 440, 459, 524, 592, 646, 695, 770, 773, 850, 899, 934, 954, 961, 965, 971, 977, 998, 1055, 1056, 1108, 1134, 1145, 1176, 1186, 1249, 1254, 1266, 1284, 1345, 1363, 1390, 1399, 1403, 1407, 1420, 1432, 1483, 1491, 1494, 1497, 1498, 1506, 1510, 1510, 1520, 1525, 1616, 1642, 3028, 3032, 3034, 3035, 3036, 3043, 3104, 3109, 3111, 3114, 3118, 3121, 3122, 3126, 3130, 3133, 3298
Zero-point energy: 6.953 eV
Entropy at 298.15 K (vibrations below 60 cm^-1 counted as 60): 468.5 J/(mol K)
Rotational constants (GHz): 2.050, 0.514, 0.465